**Calculated electron affinities of radicals (isolated molecules, 298.15 K, ±0.6 kcal/mol)**

| radical | anion | electron affinity (kcal/mol) |
| --- | --- | --- |
| C=CC(OC(=O)[CH]C1CO1)c1ccccc1 | C=CC(OC(=O)[CH-]C1CO1)c1ccccc1 | 50.6 |
| CC(=O)C=NC(=O)[CH]C(C)C | CC(=O)C=NC(=O)[CH-]C(C)C | 57.4 |
| [CH2]C(=O)Oc1cc2cccc(C3CC3)c2[nH]1 | [CH2-]C(=O)Oc1cc2cccc(C3CC3)c2[nH]1 | 60.3 |
| CC(=O)OC1=Cc2cccc(C3CC3)c2[N]1 | CC(=O)Oc1cc2cccc(C3CC3)c2[n-]1 | 63.3 |
| [CH2]C(=O)C=NC(=O)CC(C)C | [CH2-]C(=O)C=NC(=O)CC(C)C | 64.4 |